Conformers, calculated (isolated molecules, atoms numbered as in the SMILES, hydrogens last, ±0.4 kJ/mol)

CS(=O)(=O)c1ccc(OC#N)c(B(O)O)c1[N+](=O)[O-]

conformer: shape | energy above the lowest (kJ/mol)
- 1: C1-S2-C5-C6 -102°; C7-C8-O9-C10 2°; C8-C12-B13-O14 -66°; C12-B13-O14-H25 -6°; C12-B13-O15-H26 178° | 0.00
- 2: C1-S2-C5-C6 -102°; C7-C8-O9-C10 0°; C8-C12-B13-O14 -63°; C12-B13-O14-H25 179°; C12-B13-O15-H26 176° | 8.90
- 3: C1-S2-C5-C6 -100°; C7-C8-O9-C10 3°; C8-C12-B13-O14 -54°; C12-B13-O14-H25 -2°; C12-B13-O15-H26 -1° | 14.15
- 4: C1-S2-C5-C6 -132°; C7-C8-O9-C10 0°; C8-C12-B13-O14 -125°; C12-B13-O14-H25 -177°; C12-B13-O15-H26 1° | 16.94

CS(=O)(=O)c1ccc(OC(=O)c2ccnc3occc23)cn1

- 1: C1-S2-C5-C6 -134°; C7-C8-O9-C10 116°; C8-O9-C10-O11 -1°; O9-C10-C12-C13 -3° | 0.00
- 2: C1-S2-C5-C6 -135°; C7-C8-O9-C10 -56°; C8-O9-C10-O11 0°; O9-C10-C12-C13 -4° | 0.14
- 3: C1-S2-C5-C6 -136°; C7-C8-O9-C10 -59°; C8-O9-C10-O11 -1°; O9-C10-C12-C13 -6° | 0.31
- 4: C1-S2-C5-C6 -134°; C7-C8-O9-C10 55°; C8-O9-C10-O11 0°; O9-C10-C12-C13 -179° | 0.80
- 5: C1-S2-C5-C6 133°; C7-C8-O9-C10 -121°; C8-O9-C10-O11 2°; O9-C10-C12-C13 -178° | 1.37